Computed positions (Å), a relaxed molecule. Atoms in the order of the SMILES, hydrogens last

Cc1ccc(/C(Cc2ccc(Cl)cc2)=N/O)cc1

atom x y z
C1 -2.909 -2.365 -3.171
C2 -1.840 -1.522 -2.539
C3 -1.337 -1.822 -1.278
C4 -0.329 -1.052 -0.703
C5 0.196 0.049 -1.378
C6 1.248 0.880 -0.756
C7 2.036 0.351 0.412
C8 1.319 0.517 1.732
C9 1.336 -0.507 2.676
C10 0.696 -0.368 3.902
C11 0.028 0.815 4.182
Cl12 -0.783 0.999 5.702
C13 -0.006 1.851 3.259
C14 0.641 1.697 2.039
N15 1.419 2.048 -1.260
O16 2.426 2.769 -0.598
C17 -0.307 0.353 -2.649
C18 -1.306 -0.421 -3.214
H19 -3.676 -1.744 -3.634
H20 -3.387 -3.010 -2.436
H21 -2.490 -3.002 -3.951
H22 -1.739 -2.664 -0.729
H23 0.025 -1.305 0.286
H24 2.990 0.873 0.448
H25 2.239 -0.707 0.245
H26 1.854 -1.431 2.453
H27 0.710 -1.165 4.631
H28 -0.533 2.764 3.494
H29 0.618 2.502 1.318
H30 2.444 3.588 -1.100
H31 0.097 1.200 -3.183
H32 -1.680 -0.170 -4.199

Bonds of each atom but hydrogen, with their lengths:
C1: C2 1.501, H19 1.090, H20 1.088, H21 1.091
C2: C1 1.501, C3 1.390, C18 1.397
C3: C2 1.390, C4 1.393, H22 1.083
C4: C3 1.393, C5 1.394, H23 1.080
C5: C4 1.394, C6 1.478, C17 1.400
C6: C5 1.478, C7 1.505, N15 1.284
C7: C6 1.505, C8 1.511, H24 1.088, H25 1.090
C8: C7 1.511, C9 1.393, C14 1.395
C9: C8 1.393, C10 1.390, H26 1.083
C10: C9 1.390, C11 1.387, H27 1.080
C11: C10 1.387, Cl12 1.733, C13 1.388
Cl12: C11 1.733
C13: C11 1.388, C14 1.390, H28 1.080
C14: C8 1.395, C13 1.390, H29 1.081
N15: C6 1.284, O16 1.404
O16: N15 1.404, H30 0.961
C17: C5 1.400, C18 1.384, H31 1.080
C18: C2 1.397, C17 1.384, H32 1.083

C6=N15 E: C5 and O16 on opposite sides